# Molecules in contact, computed (gas phase, best geometry found, against the relaxed molecules far apart, from a machine-learned potential, ±0.1 kcal/mol)

pair: energy gained on contact (kcal/mol), closest contact
[SiH3]/C=C/CCl with c1ccncc1 (pyridine): 5.5, H···N 2.56 Å
O/C=C/C[SiH3] with O=c1cc[nH]c(=O)[nH]1 (uracil): 10.9, H···O 1.85 Å
CS[P@@H]C[SiH3] with CC=O (acetaldehyde): 4.9, H···O 2.43 Å
O[C@@H]([SiH3])CBr with COC (dimethyl ether): 6.9, H···O 1.81 Å
C/N=C/CCCl with Cc1ccccc1 (toluene): 5.6, H···H 2.63 Å
CNC(C)=O (N-methylacetamide) with CC(N)=O (acetamide): 10.2, O···H 1.91 Å